Computed dissociation curves of 2-pyridone, O=c1cccc[nH]1 and hydrogen, [H][H], O···H (gas phase, molecules kept rigid in the shapes that they have in contact, zero with the same shapes far apart, ±0.004 eV):

{"distance_angstrom": 2.20, "interaction_energy_ev": -0.024}
{"distance_angstrom": 2.40, "interaction_energy_ev": -0.048}
{"distance_angstrom": 2.60, "interaction_energy_ev": -0.054}
{"distance_angstrom": 2.80, "interaction_energy_ev": -0.051}
{"distance_angstrom": 3.00, "interaction_energy_ev": -0.044}
{"distance_angstrom": 3.30, "interaction_energy_ev": -0.034}
{"distance_angstrom": 3.60, "interaction_energy_ev": -0.024}
{"distance_angstrom": 4.10, "interaction_energy_ev": -0.014}
{"distance_angstrom": 4.60, "interaction_energy_ev": -0.008}
{"distance_angstrom": 5.60, "interaction_energy_ev": -0.003}
{"distance_angstrom": 6.60, "interaction_energy_ev": -0.001}
{"distance_angstrom": 8.60, "interaction_energy_ev": 0.000}